Conformers of CN(C)CN(C)/C=C/c1ccccc1 (computed, gas phase, atoms numbered as in the SMILES, hydrogens last, ±0.4 kJ/mol)

conformer,shape,relative energy (kJ/mol)
1,C1-N2-C4-N5 -170°; N2-C4-N5-C6 60°; C4-N5-C7-C8 159°; C7-C8-C9-C10 162°,0.00
2,C1-N2-C4-N5 -68°; N2-C4-N5-C6 -68°; C4-N5-C7-C8 151°; C7-C8-C9-C10 -22°,0.90
3,C1-N2-C4-N5 63°; N2-C4-N5-C6 84°; C4-N5-C7-C8 170°; C7-C8-C9-C10 11°,4.59